# Calculated tautomers (gas phase, 298.15 K, ±0.5 kcal/mol)

tautomer A: tautomer B; ΔH (A to B) (kcal/mol); ΔG (A to B) (kcal/mol)
COOC(C)CCOC(C)=O: C=C(O)OCCC(C)OOC; 27.0; 27.5
CC(=O)NCCCCOC(C)=O: C=C(O)OCCCCN=C(C)O; 40.7; 40.6
CC(=O)NCCCCOC(C)=O: C=C(O)OCCCCNC(C)=O; 28.1; 27.4
CC(=O)NCCCCOC(C)=O: C=C(O)NCCCCOC(C)=O; 26.8; 27.1
CC(=O)NCCCCOC(C)=O: CC(=O)OCCCCN=C(C)O; 15.6; 14.7
c1cc2c(c(CNc3ccno3)c1)CNCC2: C1=NOC(=NCc2cccc3c2CNCC3)C1; 9.6; 9.7
c1cc2c(c(CNc3ccno3)c1)CNCC2: c1cc2c(c(CN=c3cc[nH]o3)c1)CNCC2; 17.6; 17.9
CCC1CC(O)C(=O)O1: CCC1C=C(O)C(O)O1; 22.6; 22.4
CCC1CC(O)C(=O)O1: CCC1CC(=O)C(O)O1; 14.2; 13.8
CCC1CC(O)C(=O)O1: CCC1CC(O)=C(O)O1; 27.8; 26.9
COCN(C)C=CN: COCN(C)CC=N; 0.4; 0.5
CC(=O)C1CC(S(C)(=O)=O)CCC1=O: CC(O)=C1CC(S(C)(=O)=O)CC=C1O; 14.4; 14.7
CC(=O)C1CC(S(C)(=O)=O)CCC1=O: C=C(O)C1CC(S(C)(=O)=O)CCC1=O; 11.9; 13.3
CC(=O)C1CC(S(C)(=O)=O)CCC1=O: C=C(O)C1CC(S(C)(=O)=O)CC=C1O; 20.8; 22.1
CC(=O)C1CC(S(C)(=O)=O)CCC1=O: CC(=O)C1CC(S(C)(=O)=O)CC=C1O; 8.2; 8.7
CCCC(=O)N(C)CC: CCC=C(O)N(C)CC; 24.5; 25.0
CC(=O)Oc1ccnc(C2CC2)c1: C=C(O)Oc1ccnc(C2CC2)c1; 26.0; 26.4
NC(=O)c1cccc(S(=O)(=O)NC[N+](=O)[O-])c1: NC(=O)c1cccc(S(=O)(=O)NC=[N+]([O-])O)c1; 14.4; 13.4
NC(=O)c1cccc(S(=O)(=O)NC[N+](=O)[O-])c1: N=C(O)c1cccc(S(=O)(=O)NC[N+](=O)[O-])c1; 13.4; 13.1
NC(=O)c1cccc(S(=O)(=O)NC[N+](=O)[O-])c1: N=C(O)c1cccc(S(=O)(=O)NC=[N+]([O-])O)c1; 25.2; 24.6
CC(=O)c1ncncn1: C=C(O)c1ncncn1; 2.6; 3.6
CCC(N)C(=O)OCC#N: CCC(=N)C(O)OCC#N; 15.5; 15.8
CCC(N)C(=O)OCC#N: CCC(N)=C(O)OCC#N; 24.8; 24.2
CCC(N)C(=O)OCC#N: CC=C(N)C(O)OCC#N; 18.6; 18.4